## Computed conformers of FC(F)[C@H](Cc1ccc(CSc2ccccc2)cc1)c1nnco1 (isolated molecules, atoms numbered as in the SMILES, hydrogens last, from a machine-learned potential, ±0.004 eV)

conformer	shape	energy above the lowest (eV)
1	F1-C2-C4-C5 -60°; C2-C4-C5-C6 -176°; C4-C5-C6-C7 102°; C8-C9-C10-S11 -75°; C9-C10-S11-C12 -59°	0.000
2	F1-C2-C4-C5 -62°; C2-C4-C5-C6 175°; C4-C5-C6-C7 -84°; C8-C9-C10-S11 73°; C9-C10-S11-C12 57°	0.007
3	F1-C2-C4-C5 -58°; C2-C4-C5-C6 -65°; C4-C5-C6-C7 93°; C8-C9-C10-S11 -62°; C9-C10-S11-C12 -58°	0.018
4	F1-C2-C4-C5 180°; C2-C4-C5-C6 171°; C4-C5-C6-C7 92°; C8-C9-C10-S11 -103°; C9-C10-S11-C12 57°	0.026
5	F1-C2-C4-C5 -51°; C2-C4-C5-C6 -61°; C4-C5-C6-C7 -84°; C8-C9-C10-S11 -73°; C9-C10-S11-C12 -55°	0.088